Conformers (calculated, gas phase, atoms numbered as in the SMILES, hydrogens last, machine-learned potential, ±0.1 kcal/mol):

C[C@@H]1CC[C@@H](CF)CC1:

| conformer | shape | energy above the lowest (kcal/mol) |
| --- | --- | --- |
| 1 | C4-C5-C6-F7 62°; C1 on C2 equatorial; C6 on C5 equatorial | 0.00 |
| 2 | C4-C5-C6-F7 59° | 6.34 |

C[C@@H]1CC[C@H](CO)CC1:

| conformer | shape | energy above the lowest (kcal/mol) |
| --- | --- | --- |
| 1 | C4-C5-C6-O7 -65°; C5-C6-O7-H21 73°; C1 on C2 equatorial; C6 on C5 axial | 0.00 |
| 2 | C4-C5-C6-O7 65°; C5-C6-O7-H21 -179° | 2.06 |
| 3 | C4-C5-C6-O7 170°; C5-C6-O7-H21 67° | 2.13 |
| 4 | C4-C5-C6-O7 63°; C5-C6-O7-H21 63° | 2.17 |
| 5 | C4-C5-C6-O7 58°; C5-C6-O7-H21 -62° | 2.42 |